Computed positions (bohr), a relaxed molecule. Atoms in the order of the SMILES, hydrogens last

atom	x (bohr)	y (bohr)	z (bohr)
O1	-3.422	-4.189	-6.585
N2	-3.257	-1.922	-6.175
O3	-3.681	-0.267	-7.727
C4	-2.494	-1.130	-3.626
C5	-1.999	-2.970	-1.831
C6	-1.281	-2.199	0.572
C7	-1.056	0.359	1.170
C8	-0.164	1.160	3.747
C9	2.566	2.073	3.777
F10	2.688	4.421	2.527
Si11	4.973	-0.087	2.220
C12	-1.580	2.159	-0.687
C13	-2.300	1.429	-3.099
H14	-2.184	-4.939	-2.321
H15	-0.888	-3.609	1.999
H16	-0.314	-0.423	5.060
H17	-1.351	2.683	4.474
H18	3.111	2.438	5.736
H19	4.553	-0.159	-0.529
H20	7.520	0.882	2.790
H21	4.671	-2.640	3.308
H22	-1.403	4.143	-0.242
H23	-2.708	2.792	-4.558

Bonds of each atom but hydrogen, with their lengths:
O1: N2 2.310
N2: O1 2.310, O3 2.308, C4 2.776
O3: N2 2.308
C4: N2 2.776, C5 2.618, C13 2.620
C5: C4 2.618, C6 2.624, H14 2.037
C6: C5 2.624, C7 2.637, H15 2.044
C7: C6 2.637, C8 2.842, C12 2.639
C8: C7 2.842, C9 2.879, H16 2.062, H17 2.063
C9: C8 2.879, F10 2.663, Si11 3.589, H18 2.066
F10: C9 2.663
Si11: C9 3.589, H19 2.782, H20 2.784, H21 2.792
C12: C7 2.639, C13 2.621, H22 2.041
C13: C4 2.620, C12 2.621, H23 2.038

Double bond: O1=N2
Aromatic bonds: C4:C5, C4:C13, C5:C6, C6:C7, C7:C12, C12:C13

SMILES: O=[N+]([O-])c1ccc(C[C@H](F)[SiH3])cc1